Calculated positions (Å), relaxed molecules. Atoms in the order of the SMILES, hydrogens last

CCCC(=O)OP(=O)(O)O:

Bonds of each atom but hydrogen, with their lengths:
C1: C2 1.522, H11 1.090, H12 1.090, H13 1.088
C2: C1 1.522, C3 1.518, H14 1.090, H15 1.090
C3: C2 1.518, C4 1.496, H16 1.091, H17 1.093
C4: C3 1.496, O5 1.204, O6 1.363
O5: C4 1.204
O6: C4 1.363, P7 1.627
P7: O6 1.627, O8 1.449, O9 1.563, O10 1.568
O8: P7 1.449
O9: P7 1.563, H18 0.970
O10: P7 1.568, H19 0.960

Double bonds: C4=O5, P7=O8

atom x y z
C1 -0.417 3.330 0.033
C2 0.097 2.012 0.595
C3 -0.266 0.849 -0.311
C4 0.212 -0.472 0.204
O5 0.820 -0.656 1.227
O6 -0.116 -1.486 -0.645
P7 0.032 -3.034 -0.165
O8 -1.058 -3.460 0.690
O9 1.500 -3.141 0.360
O10 0.142 -3.756 -1.552
H11 -1.500 3.309 -0.084
H12 0.020 3.535 -0.944
H13 -0.167 4.159 0.692
H14 1.179 2.050 0.718
H15 -0.319 1.836 1.587
H16 -1.346 0.769 -0.445
H17 0.149 0.977 -1.314
H18 1.645 -2.468 1.043
H19 -0.605 -4.345 -1.684

CC1=C[C@H]1c1ccc(C(F)(F)F)cc1:

Bonds of each atom but hydrogen, with their lengths:
C1: C2 1.473, H15 1.090, H16 1.088, H17 1.090
C2: C1 1.473, C3 1.293, C4 1.509
C3: C2 1.293, C4 1.508, H18 1.074
C4: C2 1.509, C3 1.508, C5 1.489, H19 1.088
C5: C4 1.489, C6 1.394, C14 1.399
C6: C5 1.394, C7 1.391, H20 1.081
C7: C6 1.391, C8 1.389, H21 1.079
C8: C7 1.389, C9 1.497, C13 1.392
C9: C8 1.497, F10 1.341, F11 1.337, F12 1.343
F10: C9 1.341
F11: C9 1.337
F12: C9 1.343
C13: C8 1.392, C14 1.385, H22 1.082
C14: C5 1.399, C13 1.385, H23 1.081

Double bond: C2=C3
Aromatic bonds: C5:C6, C5:C14, C6:C7, C7:C8, C8:C13, C13:C14

atom x y z
C1 2.436 -2.501 -1.295
C2 2.213 -1.827 -0.004
C3 2.608 -1.149 1.024
C4 1.129 -1.436 0.970
C5 0.145 -0.374 0.622
C6 -1.173 -0.477 1.065
C7 -2.117 0.492 0.743
C8 -1.744 1.581 -0.034
C9 -2.730 2.648 -0.393
F10 -2.761 2.871 -1.715
F11 -3.975 2.342 -0.014
F12 -2.423 3.823 0.180
C13 -0.432 1.700 -0.484
C14 0.503 0.732 -0.157
H15 2.122 -3.543 -1.235
H16 3.484 -2.461 -1.583
H17 1.836 -2.025 -2.070
H18 3.380 -0.652 1.581
H19 0.721 -2.200 1.628
H20 -1.463 -1.324 1.670
H21 -3.134 0.400 1.092
H22 -0.146 2.552 -1.087
H23 1.522 0.829 -0.506

CC(=O)c1ccc(N)o1:

Bonds of each atom but hydrogen, with their lengths:
C1: C2 1.507, H10 1.084, H11 1.088, H12 1.090
C2: C1 1.507, O3 1.218, C4 1.457
O3: C2 1.218
C4: C2 1.457, C5 1.361, O9 1.384
C5: C4 1.361, C6 1.423, H13 1.075
C6: C5 1.423, C7 1.366, H14 1.075
C7: C6 1.366, N8 1.378, O9 1.343
N8: C7 1.378, H15 1.007, H16 1.006
O9: C4 1.384, C7 1.343

Double bond: C2=O3
Aromatic bonds: C4:C5, C4:O9, C5:C6, C6:C7, C7:O9

atom x y z
C1 0.059 0.688 -2.527
C2 -0.134 1.463 -1.249
O3 -0.297 2.670 -1.236
C4 -0.127 0.709 -0.002
C5 -0.280 1.086 1.297
C6 -0.181 -0.091 2.090
C7 0.027 -1.110 1.204
N8 0.135 -2.476 1.349
O9 0.064 -0.660 -0.061
H10 0.035 1.379 -3.362
H11 -0.724 -0.060 -2.635
H12 1.011 0.157 -2.508
H13 -0.444 2.096 1.627
H14 -0.261 -0.180 3.158
H15 0.647 -2.915 0.601
H16 0.474 -2.759 2.253

CC(=O)O[C@H]1N[C@@H]1CF:

Bonds of each atom but hydrogen, with their lengths:
C1: C2 1.496, H10 1.087, H11 1.084, H12 1.088
C2: C1 1.496, O3 1.200, O4 1.359
O3: C2 1.200
O4: C2 1.359, C5 1.402
C5: O4 1.402, N6 1.447, C7 1.463, H13 1.079
N6: C5 1.447, C7 1.474, H14 1.015
C7: C5 1.463, N6 1.474, C8 1.498, H15 1.082
C8: C7 1.498, F9 1.387, H16 1.090, H17 1.090
F9: C8 1.387

Double bond: C2=O3

atom x y z
C1 -2.481 -2.068 0.343
C2 -1.798 -0.744 0.484
O3 -2.200 0.199 1.108
O4 -0.624 -0.735 -0.201
C5 0.120 0.443 -0.044
N6 1.040 0.442 1.073
C7 1.557 0.352 -0.304
C8 2.301 1.504 -0.908
F9 1.704 2.700 -0.539
H10 -2.579 -2.327 -0.708
H11 -3.455 -2.022 0.816
H12 -1.872 -2.834 0.818
H13 -0.427 1.347 -0.264
H14 1.129 1.390 1.424
H15 1.963 -0.621 -0.547
H16 2.292 1.445 -1.996
H17 3.331 1.530 -0.553

C=CO[C@H](C=C)[C@H]1CO1:

Bonds of each atom but hydrogen, with their lengths:
C1: C2 1.331, H10 1.077, H11 1.080
C2: C1 1.331, O3 1.359, H12 1.082
O3: C2 1.359, C4 1.420
C4: O3 1.420, C5 1.500, C7 1.511, H13 1.097
C5: C4 1.500, C6 1.330, H14 1.083
C6: C5 1.330, H15 1.080, H16 1.080
C7: C4 1.511, C8 1.458, O9 1.424, H17 1.084
C8: C7 1.458, O9 1.434, H18 1.082, H19 1.083
O9: C7 1.424, C8 1.434

Double bonds: C1=C2, C5=C6

atom x y z
C1 -0.100 2.668 0.678
C2 0.971 1.959 0.328
O3 1.016 0.693 -0.165
C4 -0.217 0.073 -0.501
C5 -0.910 -0.556 0.671
C6 -0.415 -0.590 1.905
C7 0.136 -0.923 -1.581
C8 0.472 -2.309 -1.277
O9 -0.811 -1.961 -1.815
H10 0.049 3.672 1.038
H11 -1.107 2.280 0.644
H12 1.974 2.356 0.409
H13 -0.879 0.826 -0.945
H14 -1.867 -1.011 0.445
H15 0.539 -0.141 2.138
H16 -0.962 -1.062 2.708
H17 0.549 -0.477 -2.478
H18 1.113 -2.855 -1.956
H19 0.455 -2.642 -0.247

C=C[C@H](CO)C[C@@H](C=C)SC:

Bonds of each atom but hydrogen, with their lengths:
C1: C2 1.333, H12 1.082, H13 1.081
C2: C1 1.333, C3 1.498, H14 1.088
C3: C2 1.498, C4 1.527, C6 1.527, H15 1.092
C4: C3 1.527, O5 1.413, H16 1.090, H17 1.097
O5: C4 1.413, H18 0.962
C6: C3 1.527, C7 1.524, H19 1.095, H20 1.092
C7: C6 1.524, C8 1.498, S10 1.828, H21 1.093
C8: C7 1.498, C9 1.333, H22 1.084
C9: C8 1.333, H23 1.080, H24 1.081
S10: C7 1.828, C11 1.800
C11: S10 1.800, H25 1.088, H26 1.088, H27 1.089

Double bonds: C1=C2, C8=C9

atom x y z
C1 1.608 -1.631 2.197
C2 0.534 -0.871 1.980
C3 0.514 0.340 1.098
C4 0.350 1.592 1.957
O5 1.433 1.788 2.843
C6 -0.613 0.266 0.071
C7 -0.516 -0.926 -0.873
C8 -1.662 -1.061 -1.828
C9 -2.610 -0.150 -2.047
S10 1.049 -0.979 -1.817
C11 0.943 0.579 -2.712
H12 2.545 -1.422 1.697
H13 1.574 -2.482 2.863
H14 -0.399 -1.109 2.487
H15 1.472 0.410 0.579
H16 0.316 2.475 1.318
H17 -0.599 1.539 2.505
H18 1.598 0.950 3.285
H19 -1.574 0.204 0.592
H20 -0.634 1.194 -0.505
H21 -0.447 -1.842 -0.281
H22 -1.670 -1.982 -2.399
H23 -3.390 -0.331 -2.772
H24 -2.644 0.787 -1.510
H25 -0.014 0.664 -3.222
H26 1.741 0.565 -3.452
H27 1.093 1.431 -2.051

N#CC/C=C\c1cccs1:

Bonds of each atom but hydrogen, with their lengths:
N1: C2 1.157
C2: N1 1.157, C3 1.465
C3: C2 1.465, C4 1.505, H11 1.090, H12 1.090
C4: C3 1.505, C5 1.339, H13 1.082
C5: C4 1.339, C6 1.458, H14 1.084
C6: C5 1.458, C7 1.375, S10 1.725
C7: C6 1.375, C8 1.419, H15 1.080
C8: C7 1.419, C9 1.365, H16 1.078
C9: C8 1.365, S10 1.708, H17 1.077
S10: C6 1.725, C9 1.708

Double bond: C4=C5
Triple bond: N1#C2
Aromatic bonds: C6:C7, C6:S10, C7:C8, C8:C9, C9:S10

atom x y z
N1 2.093 -0.745 2.805
C2 1.297 -1.212 2.108
C3 0.291 -1.776 1.205
C4 0.780 -1.864 -0.216
C5 0.541 -0.952 -1.167
C6 -0.156 0.316 -0.986
C7 -0.143 1.185 0.080
C8 -0.934 2.342 -0.140
C9 -1.533 2.341 -1.367
S10 -1.135 0.941 -2.261
H11 0.028 -2.768 1.572
H12 -0.598 -1.148 1.261
H13 1.351 -2.745 -0.476
H14 0.893 -1.168 -2.169
H15 0.453 1.026 0.966
H16 -1.043 3.142 0.575
H17 -2.184 3.087 -1.791

Cc1ccc(C(C)(O)O)cc1:

Bonds of each atom but hydrogen, with their lengths:
C1: C2 1.502, H12 1.090, H13 1.088, H14 1.089
C2: C1 1.502, C3 1.393, C11 1.394
C3: C2 1.393, C4 1.390, H15 1.083
C4: C3 1.390, C5 1.391, H16 1.080
C5: C4 1.391, C6 1.515, C10 1.394
C6: C5 1.515, C7 1.518, O8 1.410, O9 1.412
C7: C6 1.518, H17 1.087, H18 1.087, H19 1.090
O8: C6 1.410, H20 0.961
O9: C6 1.412, H21 0.961
C10: C5 1.394, C11 1.389, H22 1.082
C11: C2 1.394, C10 1.389, H23 1.082

Aromatic bonds: C2:C3, C2:C11, C3:C4, C4:C5, C5:C10, C10:C11

atom x y z
C1 2.330 -1.624 2.397
C2 1.324 -1.018 1.461
C3 0.392 -0.087 1.915
C4 -0.520 0.503 1.047
C5 -0.522 0.167 -0.303
C6 -1.472 0.815 -1.289
C7 -0.773 1.856 -2.145
O8 -2.517 1.394 -0.541
O9 -1.995 -0.133 -2.196
C10 0.404 -0.767 -0.766
C11 1.313 -1.351 0.107
H12 3.228 -1.009 2.451
H13 1.929 -1.709 3.405
H14 2.628 -2.616 2.062
H15 0.372 0.177 2.965
H16 -1.241 1.217 1.417
H17 0.044 1.398 -2.697
H18 -0.380 2.646 -1.511
H19 -1.483 2.276 -2.858
H20 -3.099 1.829 -1.170
H21 -2.386 -0.838 -1.673
H22 0.402 -1.046 -1.811
H23 2.020 -2.079 -0.268